## Bond lengths and angles (calculated, gas phase, atoms numbered as in the SMILES, hydrogens last)

### C=CC[SiH2]C(F)(F)F

bond: length (Å)
C1=C2: 1.333
C2-C3: 1.499
C3-Si4: 1.866
Si4-C5: 1.923
C5-F6: 1.349
C5-F7: 1.349
C5-F8: 1.345

angle: value (degrees)
C1-C2-C3: 124.5
C2-C3-Si4: 110.1
C3-Si4-C5: 108.4
Si4-C5-F6: 111.9
Si4-C5-F7: 111.8
Si4-C5-F8: 113.1
F6-C5-F7: 106.4
F6-C5-F8: 106.7
F7-C5-F8: 106.6

### C=CC[SiH2]C(N)=O

bond: length (Å)
C1=C2: 1.334
C2-C3: 1.498
C3-Si4: 1.868
Si4-C5: 1.910
C5-N6: 1.358
C5=O7: 1.224

angle: value (degrees)
C1-C2-C3: 124.3
C2-C3-Si4: 110.0
C3-Si4-C5: 105.5
Si4-C5-N6: 119.9
Si4-C5-O7: 118.0
N6-C5-O7: 122.1

### C=CC[SiH2]CC#N

bond: length (Å)
C1=C2: 1.334
C2-C3: 1.497
C3-Si4: 1.871
Si4-C5: 1.893
C5-C6: 1.453
C6#N7: 1.158

angle: value (degrees)
C1-C2-C3: 124.3
C2-C3-Si4: 110.9
C3-Si4-C5: 108.3
Si4-C5-C6: 110.5
C5-C6-N7: 176.5

### C=CC[SiH2]CC(C)=O

bond: length (Å)
C1=C2: 1.334
C2-C3: 1.499
C3-Si4: 1.877
Si4-C5: 1.888
C5-C6: 1.502
C6-C7: 1.507
C6=O8: 1.214

angle: value (degrees)
C1-C2-C3: 125.2
C2-C3-Si4: 111.5
C3-Si4-C5: 110.8
Si4-C5-C6: 112.7
C5-C6-C7: 116.9
C5-C6-O8: 121.2
C7-C6-O8: 121.9